Computed bond dissociation enthalpy by substituent (gas phase, 298.15 K, ±2 kJ/mol)

substituent: molecule | product | bond dissociation enthalpy (kJ/mol)
dihydroxyboryl: O=C(CC(=O)c1ccc(C(F)(F)F)cc1)B(O)O | O=[C]B(O)O + [CH2]C(=O)c1ccc(C(F)(F)F)cc1 | 307.5
H: O=CCC(=O)c1ccc(C(F)(F)F)cc1 | [CH]=O + [CH2]C(=O)c1ccc(C(F)(F)F)cc1 | 318.4
methyl: CC(=O)CC(=O)c1ccc(C(F)(F)F)cc1 | C[C]=O + [CH2]C(=O)c1ccc(C(F)(F)F)cc1 | 323.6
vinyl: C=CC(=O)CC(=O)c1ccc(C(F)(F)F)cc1 | C=C[C]=O + [CH2]C(=O)c1ccc(C(F)(F)F)cc1 | 325.7
methoxy: COC(=O)CC(=O)c1ccc(C(F)(F)F)cc1 | CO[C]=O + [CH2]C(=O)c1ccc(C(F)(F)F)cc1 | 361.0

acetyl: CC(=O)c1ccc(O)cc1 | CC(=O)c1[c]cc(O)cc1 + [H] | 468.1
cyclopropyl: Oc1ccc(C2CC2)cc1 | Oc1c[c]c(C2CC2)cc1 + [H] | 469.0
carboxymethyl: O=C(O)Cc1ccc(O)cc1 | O=C(O)Cc1[c]cc(O)cc1 + [H] | 472.9
amino: Nc1ccc(O)cc1 | Nc1[c]cc(O)cc1 + [H] | 473.4
ethynyl: C#Cc1ccc(O)cc1 | C#Cc1[c]cc(O)cc1 + [H] | 476.8

H: O=CCCl | O=C[CH]Cl + [H] | 370.3
2-thienyl: O=C(CCl)c1cccs1 | O=C([CH]Cl)c1cccs1 + [H] | 377.6
4-methylphenyl: Cc1ccc(C(=O)CCl)cc1 | Cc1ccc(C(=O)[CH]Cl)cc1 + [H] | 377.7
2-oxopropyl: CC(=O)CC(=O)CCl | CC(=O)CC(=O)[CH]Cl + [H] | 379.0
methoxy: COC(=O)CCl | COC(=O)[CH]Cl + [H] | 382.9